Tautomeric equilibria, computed (isolated molecules, 298.15 K, ±1.5 kJ/mol)

tautomer A: tautomer B; ΔH (A to B) (kJ/mol); ΔG (A to B) (kJ/mol)
O=CCCOO: OC=CCOO; 26.3; 27.1
CC(=O)N=CCCS: CC(=O)NC=CCS; -26.4; -28.3
C=C(O)N=CCCS: CC(=O)NC=CCS; -88.3; -93.7
C=C(O)NC=CCS: CC(=O)NC=CCS; -105.9; -106.6
CC(O)=NC=CCS: CC(=O)NC=CCS; -53.7; -57.6
C=C(O)OC=CCS: CC(=O)OC=CCS; -107.4; -109.8
N=C(O)C=CCS: NC(=O)C=CCS; -44.5; -49.2
OC(O)=CC=CCS: O=C(O)CC=CCS; -84.2; -82.9
O=CCCS: OC=CCS; 32.6; 33.0
S=CCCS: SC=CCS; -8.5; -10.3
CC(=O)C=CCC[SiH3]: CC(=O)CC=CC[SiH3]; 2.8; 1.4
CC(O)=CC=CC[SiH3]: CC(=O)CC=CC[SiH3]; -24.1; -27.3
C=C(O)C=CCC[SiH3]: CC(=O)CC=CC[SiH3]; -40.7; -43.2
C=C(O)CC=CC[SiH3]: CC(=O)CC=CC[SiH3]; -46.7; -49.7